## Calculated geometry (gas phase, Å, at the energy minimum)

### N[C@H]1[C@@H](Br)[C@@H](CSc2cnnc3ncccc23)[C@H]1S(N)(=O)=O, C12H14BrN5O2S2

36
N[C@H]1[C@@H](Br)[C@@H](CSc2cnnc3ncccc23)[C@H]1S(N)(=O)=O C12H14BrN5O2S2
C -1.4800 -1.7135 4.5978
H -2.9425 -2.6345 3.2904
N 0.2690 1.2874 4.3130
N 1.7200 -2.4035 -3.3210
H 0.8672 0.9095 0.0930
O -0.4189 -1.1838 -3.3158
C -2.2810 -1.7921 3.4290
S -1.9203 1.5524 0.3317
C -2.2015 -0.7928 2.5031
H -0.0614 3.2474 1.7494
C 1.8156 0.8006 -2.5217
N 0.4125 2.3093 3.5238
H 0.9602 0.4461 -4.3238
Br -0.6980 2.2273 -3.1110
C 1.3374 -0.3564 -1.5973
C 0.7217 1.7299 -1.8999
N 1.8937 0.5295 -3.9344
H 2.1567 -1.7172 -3.9307
C -1.3178 0.2849 2.7543
H 2.7949 1.1411 -2.1874
H 2.3697 -2.9502 -2.7751
C -0.5817 0.2794 3.9598
H 2.1094 -0.8035 -0.9736
H -1.0833 -0.6854 -0.0215
N -0.6638 -0.7268 4.8721
C -0.2558 2.3642 2.3414
S 0.5520 -1.7228 -2.4169
H 2.3563 1.2897 -4.4130
H -1.5332 -2.5076 5.3327
H -1.6001 0.1145 -1.5041
O 0.1829 -2.6712 -1.4159
C 0.3959 0.6359 -0.8528
H 1.0809 2.6693 -1.4944
H -2.8004 -0.7947 1.6031
C -1.0416 0.2489 -0.5799
C -1.1146 1.3887 1.8957

Rotational constants (GHz): 0.331, 0.129, 0.109

### N[C@H]1[C@H]2[C@@H](SC=O)NC[C@@]2(Oc2ccco2)O[C@H]1C(=O)O, C12H14N2O6S

35
N[C@H]1[C@H]2[C@@H](SC=O)NC[C@@]2(Oc2ccco2)O[C@H]1C(=O)O C12H14N2O6S
H 0.7232 4.7011 3.2816
H -2.6041 -0.3543 1.2636
O -2.3148 -0.1227 -2.9728
C 0.2040 1.1298 -1.0217
N -0.8215 2.1471 -1.1637
C -0.9969 0.0925 -2.9949
H 1.4684 0.2154 0.4939
C 0.4516 0.5888 0.4085
H -1.7207 1.7085 2.5355
C 0.0762 1.4729 1.5917
C -0.2587 -0.1654 -1.6982
H -1.4217 2.1930 -0.3495
O 2.0997 -2.0739 0.1626
O -0.1051 2.9810 3.9628
H 1.1285 1.4774 -1.4774
H 2.0587 -4.4916 -2.0400
H -0.3797 -3.9396 -0.8766
H -1.3695 -0.6387 2.5175
H -2.5541 -0.3819 -2.0732
N -1.3736 1.3282 1.6636
H 3.7747 -2.7142 -0.8774
H -0.4249 3.0579 -1.3284
C 1.8381 -3.7458 -1.2978
C 2.7218 -2.8793 -0.7497
C -0.5688 -0.5702 0.5410
H 0.5733 1.1027 2.4948
O -0.0126 -1.7973 1.0243
S 0.6243 3.1895 1.4297
O -1.1360 -0.7544 -0.7276
C 0.3849 3.6711 3.1035
C -1.5906 -0.1211 1.5805
O -0.4125 0.4524 -3.9765
H 0.5775 -0.8365 -1.9100
C 0.7931 -2.4541 0.1736
C 0.5679 -3.4680 -0.6932

Rotational constants (GHz): 0.418, 0.225, 0.179

### N[C@H]1[C@H]2[C@@H](SC=O)NC[C@@]2(Oc2ccco2)O[C@@H]1C(=O)O, C12H14N2O6S

35
N[C@H]1[C@H]2[C@@H](SC=O)NC[C@@]2(Oc2ccco2)O[C@@H]1C(=O)O C12H14N2O6S
C -0.7190 -2.8289 -1.3862
O 0.4799 -3.0985 -1.9112
C -0.5168 1.0315 1.1361
N -2.1139 -1.4081 1.7889
C -0.5764 -0.1411 0.1621
H -2.4088 3.9017 2.5064
C 1.6097 0.2192 -1.5894
N 0.2324 0.4822 2.2623
O -0.4145 3.5806 2.3381
H -1.4310 -1.0910 2.4675
C -0.7436 -2.4983 0.1065
C 0.7927 -0.8212 0.4013
C -1.5692 3.2548 2.2172
S -2.1297 1.7081 1.5949
H 2.1426 0.5799 1.2942
H -1.1054 -3.3776 0.6343
H -0.6762 0.1996 -0.8681
O 1.9094 1.4627 -1.1321
H -2.4372 -1.2224 -0.2539
C 1.3993 -0.1472 1.6295
H 1.9791 3.3386 -2.0148
O 0.5482 -2.1808 0.6298
H 0.5087 1.2248 2.8929
O 1.7080 -0.7899 -0.7134
H 1.1557 -2.8739 -1.2545
H 1.8644 -0.8776 2.2868
C 1.4217 1.6043 -3.3093
H -2.9465 -0.8530 1.9143
C 1.7815 2.3013 -2.2073
C 1.2994 0.2319 -2.9061
O -1.7281 -2.8861 -2.0328
H 1.2563 2.0112 -4.2905
C -1.6008 -1.2809 0.4379
H 0.0073 1.8676 0.6631
H 1.0206 -0.6235 -3.4947

Rotational constants (GHz): 0.381, 0.277, 0.200

### N[C@H]1[C@H](C(F)(F)F)SC[C@]2(B(O)O)CCC[C@H]12, C9H15BF3NO2S

32
N[C@H]1[C@H](C(F)(F)F)SC[C@]2(B(O)O)CCC[C@H]12 C9H15BF3NO2S
H 0.7950 0.3037 -2.3357
N 2.2386 -0.5580 -1.1164
H 2.2824 -1.4256 -0.5896
C 0.3544 0.7796 -0.3057
H 0.0578 2.1722 2.0314
S -0.1833 -2.3634 0.0765
C -1.2881 -1.4635 -2.2980
H 2.7270 -0.7181 -1.9872
H 1.9600 -0.6730 3.7385
C 0.0903 0.2144 1.1052
C -0.6640 1.3997 1.7528
H 2.7459 0.1880 0.6288
H -1.5653 1.0708 -1.3413
O 2.6639 0.0689 1.5890
H -1.7878 2.9976 0.7763
H -2.5657 1.4328 0.7076
H 0.6280 -2.1966 -2.1028
F -1.1594 -0.6755 -3.3779
C -0.8466 -0.9937 1.0625
O 1.1392 -0.5206 3.2648
H -1.1851 1.1032 2.6626
B 1.3770 -0.1042 1.9844
C -0.8964 1.6086 -0.6766
H -0.9657 -1.4104 2.0625
C 0.0136 -1.5182 -1.5079
C -1.5986 1.9323 0.6579
H 1.1818 1.4874 -0.2090
F -2.3443 -1.0171 -1.6126
H -0.5944 2.5120 -1.2054
H -1.8343 -0.7395 0.6814
F -1.6046 -2.6832 -2.7420
C 0.8289 -0.2108 -1.3740

Rotational constants (GHz): 0.686, 0.344, 0.313

### N[C@H]1[C@@H](C(F)(F)F)SC[C@]2(B(O)O)CCC[C@H]12, C9H15BF3NO2S

32
N[C@H]1[C@@H](C(F)(F)F)SC[C@]2(B(O)O)CCC[C@H]12 C9H15BF3NO2S
C 1.3484 -0.6164 -0.1507
C -1.6242 -0.0652 -0.6221
B -1.3360 -0.3231 1.9150
C -1.3042 1.9676 0.7958
O -2.6765 -0.3435 2.1861
F 1.4003 -3.4380 -1.3864
H 0.4077 -1.0284 2.4166
S -1.0167 -1.7010 -1.1109
F 1.0255 -2.5431 -3.3050
C 1.4659 -2.2906 -2.0717
O -0.4859 -0.9186 2.7863
H -2.8594 -0.8422 2.9855
C -0.9063 0.4845 0.6127
H -2.6844 -0.2009 -0.4122
H 0.7259 -2.3137 0.8054
C 0.6094 0.6240 0.3625
H 0.7693 1.5898 -1.5939
N 1.4618 -1.6223 0.9144
H 2.3602 -0.2999 -0.4124
H -2.3781 2.1164 0.6867
F 2.7646 -1.9695 -2.1733
H -1.5329 0.6001 -1.4837
H -1.0377 2.2857 1.8065
H -1.0490 2.9313 -1.1396
C 0.7549 1.8651 -0.5387
C -0.4715 2.7511 -0.2339
H 1.0748 0.8595 1.3239
H 0.6546 -0.3776 -2.1831
C 0.6868 -1.1620 -1.4258
H 1.6967 2.3761 -0.3419
H -0.1813 3.7260 0.1526
H 2.3374 -2.1212 0.8354

Rotational constants (GHz): 0.705, 0.314, 0.287

### N[C@H]1[C@@H](C(F)(F)F)SC[C@@]2(B(O)O)CCC[C@H]12, C9H15BF3NO2S

32
N[C@H]1[C@@H](C(F)(F)F)SC[C@@]2(B(O)O)CCC[C@H]12 C9H15BF3NO2S
H -0.5691 1.5817 1.7663
H 2.0260 -2.3910 0.6728
C -1.2708 1.5165 -1.2296
B 1.1399 1.8488 -0.4025
O 0.7286 3.1064 -0.0644
S 1.8675 -1.2641 -1.3804
C 0.5793 -0.8623 1.0721
F -0.3027 -3.6737 0.8864
C -1.9690 1.8417 0.1131
F 0.9916 -4.1044 -0.7695
H -1.0894 2.4087 -1.8261
H 0.9657 0.3772 -2.7742
C -1.2644 0.9748 1.1812
O 2.4787 1.6072 -0.3631
C 0.5248 -0.1591 -1.9318
H -0.2931 -0.7700 -2.3130
H -1.2387 -0.7536 -0.0532
F -0.7142 -2.8209 -1.0403
H 1.4183 -0.1935 1.2827
H -0.6390 -1.9847 2.2930
H -3.0301 1.6038 0.0592
C 0.2771 -3.1349 -0.1941
H 1.4791 3.6583 0.1702
H -1.8781 2.8977 0.3515
H -1.8926 0.8397 -1.8217
H 0.0362 -0.6958 3.0200
C -0.4985 -0.0551 0.3569
N 0.2110 -1.4419 2.3602
C 0.0261 0.7799 -0.8365
H -1.9672 0.5153 1.8743
H 2.6924 0.6972 -0.6125
C 1.1747 -1.9501 0.1531

Rotational constants (GHz): 0.714, 0.337, 0.299